**Calculated reaction enthalpies from bond strengths (isolated molecules, 298.15 K, bond dissociation enthalpies in kcal/mol, from a machine-learned potential, ±0.6 kcal/mol)**

NC(=O)CC(=O)ON=CB(O)O + water, O → NC(=O)CC(=O)OO + N=CB(O)O; broken O-N in NC(=O)CC(=O)ON=CB(O)O 53.1, O-H in water, O 118.6; formed O-O in NC(=O)CC(=O)OO 47.1, N-H in N=CB(O)O 86.9; ΔH 171.7 - 134.0 = 37.7 kcal/mol

NC=NOC(=O)CC(N)=O + hydrogen chloride, Cl → NC=NOC(=O)CCl + formamide, NC=O; broken C-C in NC=NOC(=O)CC(N)=O 84.3, Cl-H in hydrogen chloride, Cl 103.0; formed C-Cl in NC=NOC(=O)CCl 76.8, C-H in formamide, NC=O 93.8; ΔH 187.3 - 170.6 = 16.7 kcal/mol

NC=NOC(=O)Cc1cccs1 + ammonia, N → NC(=O)Cc1cccs1 + NC=NO; broken C-O in NC=NOC(=O)Cc1cccs1 80.2, N-H in ammonia, N 107.2; formed C-N in NC(=O)Cc1cccs1 100.2, O-H in NC=NO 90.3; ΔH 187.4 - 190.5 = -3.1 kcal/mol